Conformers, calculated (isolated molecules, atoms numbered as in the SMILES, hydrogens last, ±0.1 kcal/mol):

CP(C)[C@]1(N)O[C@H]2C[C@H](N)[C@H]2CN1CO

| conformer | shape | energy above the lowest (kcal/mol) |
| --- | --- | --- |
| 1 | C1-P2-C4-N5 54°; P2-C4-N5-H22 -60°; C8-C9-N10-H28 -61°; C12-N13-C14-O15 76°; N13-C14-O15-H35 55°; P2 on C4 axial; N5 on C4 equatorial; C8 on C7 axial; C9 on C11 axial; C14 on N13 equatorial | 0.00 |
| 2 | C1-P2-C4-N5 70°; P2-C4-N5-H22 -53°; C8-C9-N10-H28 74°; C12-N13-C14-O15 67°; N13-C14-O15-H35 53°; hydrogen bond O15-H···N5 2.07 Å | 1.13 |
| 3 | C1-P2-C4-N5 167°; P2-C4-N5-H22 158°; C8-C9-N10-H28 -172°; C12-N13-C14-O15 -58°; N13-C14-O15-H35 -79° | 2.70 |
| 4 | C1-P2-C4-N5 -65°; P2-C4-N5-H22 -38°; C8-C9-N10-H28 70°; C12-N13-C14-O15 61°; N13-C14-O15-H35 79°; hydrogen bond O15-H···N5 2.24 Å | 3.74 |
| 5 | C1-P2-C4-N5 79°; P2-C4-N5-H22 40°; C8-C9-N10-H28 174°; C12-N13-C14-O15 79°; N13-C14-O15-H35 68° | 3.81 |

CP(C)[C@]1(N)O[C@H]2C[C@@H](N)[C@H]2CN1CO

| conformer | shape | energy above the lowest (kcal/mol) |
| --- | --- | --- |
| 1 | C1-P2-C4-N5 163°; P2-C4-N5-H22 -55°; C8-C9-N10-H28 42°; C12-N13-C14-O15 60°; N13-C14-O15-H35 69°; hydrogen bond O15-H···N5 2.12 Å | 0.00 |
| 2 | C1-P2-C4-N5 -57°; P2-C4-N5-H22 -83°; C8-C9-N10-H28 -77°; C12-N13-C14-O15 62°; N13-C14-O15-H35 64°; hydrogen bond O15-H···N5 2.12 Å | 0.34 |
| 3 | C1-P2-C4-N5 62°; P2-C4-N5-H22 -57°; C8-C9-N10-H28 -61°; C12-N13-C14-O15 60°; N13-C14-O15-H35 68°; hydrogen bond O15-H···N5 2.12 Å | 0.56 |
| 4 | C1-P2-C4-N5 -56°; P2-C4-N5-H22 -65°; C8-C9-N10-H28 -57°; C12-N13-C14-O15 64°; N13-C14-O15-H35 -172°; hydrogen bond N5-H···O15 2.22 Å | 1.44 |
| 5 | C1-P2-C4-N5 -66°; P2-C4-N5-H22 -61°; C8-C9-N10-H28 -174°; C12-N13-C14-O15 62°; N13-C14-O15-H35 -75°; hydrogen bond N5-H···O15 2.24 Å | 2.87 |

CP(C)[C@]1(N)O[C@H]2C[C@@H](N)[C@@H]2CN1CO

| conformer | shape | energy above the lowest (kcal/mol) |
| --- | --- | --- |
| 1 | C1-P2-C4-N5 167°; P2-C4-N5-H22 -59°; C8-C9-N10-H28 -71°; C12-N13-C14-O15 81°; N13-C14-O15-H35 91° | 0.00 |
| 2 | C1-P2-C4-N5 -46°; P2-C4-N5-H22 -42°; C8-C9-N10-H28 45°; C12-N13-C14-O15 -137°; N13-C14-O15-H35 -57°; P2 on C4 axial; N5 on C4 equatorial; C8 on C7 equatorial; C9 on C11 equatorial; C14 on N13 axial; hydrogen bond O15-H···N5 2.13 Å | 0.51 |
| 3 | C1-P2-C4-N5 53°; P2-C4-N5-H22 -173°; C8-C9-N10-H28 62°; C12-N13-C14-O15 71°; N13-C14-O15-H35 41°; P2 on C4 axial; N5 on C4 equatorial; C8 on C7 equatorial; C9 on C11 equatorial; C14 on N13 axial | 1.32 |
| 4 | C1-P2-C4-N5 -46°; P2-C4-N5-H22 -42°; C8-C9-N10-H28 175°; C12-N13-C14-O15 -136°; N13-C14-O15-H35 -57°; P2 on C4 axial; N5 on C4 equatorial; C8 on C7 equatorial; C9 on C11 equatorial; C14 on N13 axial; hydrogen bond O15-H···N5 2.13 Å | 1.41 |
| 5 | C1-P2-C4-N5 -42°; P2-C4-N5-H22 -159°; C8-C9-N10-H28 -180°; C12-N13-C14-O15 -76°; N13-C14-O15-H35 -47°; P2 on C4 axial; N5 on C4 equatorial; C8 on C7 equatorial; C9 on C11 equatorial; C14 on N13 axial | 3.39 |